## Calculated reaction enthalpies from bond strengths (isolated molecules, 298.15 K, bond dissociation enthalpies in kcal/mol, from a machine-learned potential, ±0.5 kcal/mol)

CN(C)CC(=O)Cl + N → NCC(=O)Cl + CNC: ΔH 5.9 kcal/mol
  broken: C-N in CN(C)CC(=O)Cl 75.0, N-H in N 107.2
  formed: C-N in NCC(=O)Cl 82.5, N-H in CNC 93.8

CSC1CCN(C(C)C)CC1 + S → CS + CCN1CCC(SC)CC1: ΔH 5.3 kcal/mol
  broken: C-C in CSC1CCN(C(C)C)CC1 81.0, S-H in S 90.9
  formed: C-S in CS 74.4, C-H in CCN1CCC(SC)CC1 92.2